Enthalpies of homolysis (calculated, isolated molecules, 298.15 K, some bonds left out, ±0.03 eV)

COC1(C(=O)Nc2cnc(C(=O)[N+](=O)[O-])c(NC(C)=O)n2)CCC1

| bond | radicals formed | enthalpy of homolysis (eV) |
| --- | --- | --- |
| C-O | [CH3] + CC(=O)Nc1nc(NC(=O)C2([O])CCC2)cnc1C(=O)[N+](=O)[O-] | 3.511 |
| C-O | C[O] + CC(=O)Nc1nc(NC(=O)[C]2CCC2)cnc1C(=O)[N+](=O)[O-] | 3.575 |
| C-C | COC1(C(=O)Nc2cnc(C(=O)[N+](=O)[O-])c(N[C]=O)n2)CCC1 + [CH3] | 3.826 |
| C-N | COC1(C(=O)Nc2cnc(C(=O)[N+](=O)[O-])c([NH])n2)CCC1 + C[C]=O | 3.861 |
| C-C | CO[C]1CCC1 + CC(=O)Nc1nc(N[C]=O)cnc1C(=O)[N+](=O)[O-] | 3.862 |
| C-N | COC1([C]=O)CCC1 + CC(=O)Nc1nc([NH])cnc1C(=O)[N+](=O)[O-] | 3.928 |
| C-H | [CH2]OC1(C(=O)Nc2cnc(C(=O)[N+](=O)[O-])c(NC(C)=O)n2)CCC1 + [H] | 4.185 |
| C-H | [CH2]C(=O)Nc1nc(NC(=O)C2(OC)CCC2)cnc1C(=O)[N+](=O)[O-] + [H] | 4.247 |
| C-H | COC1(C(=O)Nc2cnc(C(=O)[N+](=O)[O-])c(NC(C)=O)n2)C[CH]C1 + [H] | 4.397 |
| C-H | COC1(C(=O)Nc2cnc(C(=O)[N+](=O)[O-])c(NC(C)=O)n2)[CH]CC1 + [H] | 4.441 |
| N-H | COC1(C(=O)Nc2cnc(C(=O)[N+](=O)[O-])c([N]C(C)=O)n2)CCC1 + [H] | 4.536 |
| C-H | COC1(C(=O)Nc2[c]nc(C(=O)[N+](=O)[O-])c(NC(C)=O)n2)CCC1 + [H] | 4.787 |
| C-N | COC1(C(=O)Nc2cnc(C(=O)[N+](=O)[O-])[c]n2)CCC1 + CC([NH])=O | 4.789 |
| N-H | COC1(C(=O)[N]c2cnc(C(=O)[N+](=O)[O-])c(NC(C)=O)n2)CCC1 + [H] | 4.827 |
| C-N | COC1(C([NH])=O)CCC1 + CC(=O)Nc1n[c]cnc1C(=O)[N+](=O)[O-] | 5.024 |

COC1(C(=O)Nc2nnc(NN)[nH]2)Cc2nsnc2CO1

| bond | radicals formed | enthalpy of homolysis (eV) |
| --- | --- | --- |
| N-N | COC1(C(=O)Nc2nnc([NH])[nH]2)Cc2nsnc2CO1 + [NH2] | 2.162 |
| N-H | COC1(C(=O)Nc2nnc([N]N)[nH]2)Cc2nsnc2CO1 + [H] | 3.229 |
| N-H | COC1(C(=O)Nc2nnc(N[NH])[nH]2)Cc2nsnc2CO1 + [H] | 3.519 |
| C-O | C[O] + NNc1nnc(NC(=O)[C]2Cc3nsnc3CO2)[nH]1 | 3.547 |
| C-N | COC1([C]=O)Cc2nsnc2CO1 + [NH]c1nnc(NN)[nH]1 | 3.606 |
| N-H | COC1(C(=O)NC2=NN=C(NN)[N]2)Cc2nsnc2CO1 + [H] | 3.674 |
| C-O | [CH3] + NNc1nnc(NC(=O)C2([O])Cc3nsnc3CO2)[nH]1 | 3.716 |
| C-C | CO[C]1Cc2nsnc2CO1 + NNc1nnc(N[C]=O)[nH]1 | 3.770 |
| C-H | COC1(C(=O)Nc2nnc(NN)[nH]2)Cc2nsnc2[CH]O1 + [H] | 3.822 |
| C-H | COC1(C(=O)Nc2nnc(NN)[nH]2)[CH]c2nsnc2CO1 + [H] | 3.935 |
| C-N | COC1(C(=O)Nc2nn[c][nH]2)Cc2nsnc2CO1 + [NH]N | 4.003 |
| N-H | COC1(C(=O)[N]c2nnc(NN)[nH]2)Cc2nsnc2CO1 + [H] | 4.081 |
| C-H | [CH2]OC1(C(=O)Nc2nnc(NN)[nH]2)Cc2nsnc2CO1 + [H] | 4.265 |
| C-N | COC1(C([NH])=O)Cc2nsnc2CO1 + NNc1nn[c][nH]1 | 5.408 |

COC1(C(=O)Oc2cccc(OC(F)(F)F)c2)CC2NCCC2N1

| bond | radicals formed | enthalpy of homolysis (eV) |
| --- | --- | --- |
| C-O | C[O] + O=C(Oc1cccc(OC(F)(F)F)c1)[C]1CC2NCCC2N1 | 2.956 |
| C-O | COC1([C]=O)CC2NCCC2N1 + [O]c1cccc(OC(F)(F)F)c1 | 3.346 |
| C-O | COC1(C(=O)Oc2cccc([O])c2)CC2NCCC2N1 + F[C](F)F | 3.574 |
| C-O | [CH3] + [O]C1(C(=O)Oc2cccc(OC(F)(F)F)c2)CC2NCCC2N1 | 3.610 |
| C-C | CO[C]1CC2NCCC2N1 + O=[C]Oc1cccc(OC(F)(F)F)c1 | 3.798 |
| C-H | COC1(C(=O)Oc2cccc(OC(F)(F)F)c2)CC2N[CH]CC2N1 + [H] | 4.031 |
| N-H | COC1(C(=O)Oc2cccc(OC(F)(F)F)c2)CC2[N]CCC2N1 + [H] | 4.082 |
| C-H | COC1(C(=O)Oc2cccc(OC(F)(F)F)c2)C[C]2NCCC2N1 + [H] | 4.115 |
| C-H | COC1(C(=O)Oc2cccc(OC(F)(F)F)c2)CC2NCC[C]2N1 + [H] | 4.153 |
| C-H | [CH2]OC1(C(=O)Oc2cccc(OC(F)(F)F)c2)CC2NCCC2N1 + [H] | 4.195 |
| C-H | COC1(C(=O)Oc2cccc(OC(F)(F)F)c2)CC2NC[CH]C2N1 + [H] | 4.353 |
| N-H | COC1(C(=O)Oc2cccc(OC(F)(F)F)c2)CC2NCCC2[N]1 + [H] | 4.362 |
| C-H | COC1(C(=O)Oc2cccc(OC(F)(F)F)c2)[CH]C2NCCC2N1 + [H] | 4.418 |
| C-O | COC1(C(=O)Oc2c[c]ccc2)CC2NCCC2N1 + [O]C(F)(F)F | 4.800 |
| C-H | COC1(C(=O)Oc2c[c]cc(OC(F)(F)F)c2)CC2NCCC2N1 + [H] | 4.946 |
| C-H | COC1(C(=O)Oc2[c]ccc(OC(F)(F)F)c2)CC2NCCC2N1 + [H] | 4.959 |
| C-H | COC1(C(=O)Oc2[c]c(OC(F)(F)F)ccc2)CC2NCCC2N1 + [H] | 4.982 |
| C-H | COC1(C(=O)Oc2cc[c]c(OC(F)(F)F)c2)CC2NCCC2N1 + [H] | 5.027 |
| C-F | COC1(C(=O)Oc2cccc(O[C](F)F)c2)CC2NCCC2N1 + [F] | 5.526 |

COC1(C(C)C)CCC1

| bond | radicals formed | enthalpy of homolysis (eV) |
| --- | --- | --- |
| C-O | [CH3] + CC(C)C1([O])CCC1 | 3.435 |
| C-C | CO[C]1CCC1 + C[CH]C | 3.652 |
| C-C | C[CH]C1(OC)CCC1 + [CH3] | 3.755 |
| C-O | C[O] + CC(C)[C]1CCC1 | 3.771 |
| C-H | [CH2]OC1(C(C)C)CCC1 + [H] | 4.137 |
| C-H | COC1([C](C)C)CCC1 + [H] | 4.156 |
| C-H | COC1(C(C)C)[CH]CC1 + [H] | 4.327 |
| C-H | COC1(C(C)C)C[CH]C1 + [H] | 4.334 |
| C-H | [CH2]C(C)C1(OC)CCC1 + [H] | 4.387 |

COC1(C(F)(F)F)CO1

| bond | radicals formed | enthalpy of homolysis (eV) |
| --- | --- | --- |
| C-O | [CH3] + [O]C1(C(F)(F)F)CO1 | 3.449 |
| C-O | C[O] + FC(F)(F)[C]1CO1 | 4.157 |
| C-C | CO[C]1CO1 + F[C](F)F | 4.283 |
| C-H | [CH2]OC1(C(F)(F)F)CO1 + [H] | 4.290 |
| C-H | COC1(C(F)(F)F)[CH]O1 + [H] | 4.577 |
| C-F | COC1([C](F)F)CO1 + [F] | 5.409 |

COC1(C(F)=NO)CC(C(C)=O)c2nscc21

| bond | radicals formed | enthalpy of homolysis (eV) |
| --- | --- | --- |
| C-O | C[O] + CC(=O)C1C[C](C(F)=NO)c2csnc21 | 2.792 |
| N-O | COC1(C(=[N])F)CC(C(C)=O)c2nscc21 + [OH] | 2.807 |
| C-C | COC1(C(F)=NO)C[CH]c2nscc21 + C[C]=O | 3.209 |
| C-H | COC1(C(F)=NO)C[C](C(C)=O)c2nscc21 + [H] | 3.629 |
| C-O | [CH3] + CC(=O)C1CC([O])(C(F)=NO)c2csnc21 | 3.734 |
| C-C | CO[C]1CC(C(C)=O)c2nscc21 + ON=[C]F | 3.802 |
| C-C | COC1(C(F)=NO)CC([C]=O)c2nscc21 + [CH3] | 3.803 |
| O-H | COC1(C(F)=N[O])CC(C(C)=O)c2nscc21 + [H] | 3.852 |
| C-H | [CH2]OC1(C(F)=NO)CC(C(C)=O)c2nscc21 + [H] | 4.226 |
| C-H | [CH2]C(=O)C1CC(OC)(C(F)=NO)c2csnc21 + [H] | 4.238 |
| C-H | COC1(C(F)=NO)[CH]C(C(C)=O)c2nscc21 + [H] | 4.372 |
| C-H | COC1(C(F)=NO)CC(C(C)=O)c2ns[c]c21 + [H] | 5.099 |
| C-F | COC1([C]=NO)CC(C(C)=O)c2nscc21 + [F] | 5.212 |